Calculated conformers (gas phase, atoms numbered as in the SMILES, hydrogens last, machine-learned potential, ±0.004 eV):

C1CC[C@H]2OCC[C@H]3CCN[C@@H](CO[C@]45CCCN[C@H]4C5)[C@H]3[C@H]2C1:

conformer: shape, energy above the lowest (eV)
- 1: N11-C12-C13-O14 46°; C12-C13-O14-C15 179°; C13-O14-C15-C16 -72°, 0.000
- 2: N11-C12-C13-O14 -68°; C12-C13-O14-C15 176°; C13-O14-C15-C16 -81°, 0.014
- 3: N11-C12-C13-O14 -63°; C12-C13-O14-C15 161°; C13-O14-C15-C16 70°, 0.019
- 4: N11-C12-C13-O14 -64°; C12-C13-O14-C15 -66°; C13-O14-C15-C16 -59°, 0.092
- 5: N11-C12-C13-O14 176°; C12-C13-O14-C15 77°; C13-O14-C15-C16 59°, 0.143

C1CC[C@H]2S[C@H]3CCC[C@H]3[C@@H]2C1:

- 1: S5 on C4 equatorial; C10 on C11 equatorial, 0.000
- 2: differs in other angles, 0.234
- 3: differs in other angles, 0.271